## Computed reaction thermochemistry (isolated molecules, 298.15 K, machine-learned potential, ±3 kJ/mol)

reaction,reaction enthalpy (kJ/mol)
C1CNC2CNCC2C1 + chlorine (ClCl) -> ClC12CNCC1CCCN2 + hydrogen chloride (Cl),-154.7
C#CCC(O)CCl -> C#CCC(=C)O + hydrogen chloride (Cl),48.0
CCCCS + chlorine (ClCl) -> CCCC(S)Cl + hydrogen chloride (Cl),-121.1
C=Cc1ccc(C2CO2)o1 + methane (C) -> ethylene (C=C) + Cc1ccc(C2CO2)o1,31.8
CCn1ccc(OC(F)(F)F)n1 + chlorine (ClCl) -> CCn1nc(OC(F)(F)F)cc1Cl + hydrogen chloride (Cl),-110.0